# Conformers of NCCC(=O)O/N=C/[SiH3] (calculated, isolated molecules, atoms numbered as in the SMILES, hydrogens last, ±0.004 eV)

conformer: shape | ΔE (eV)
1: H10-N1-C2-C3 -168°; N1-C2-C3-C4 -66°; C2-C3-C4-O5 -3°; C3-C4-O6-N7 2°; C4-O6-N7-C8 -179° | 0.000
2: H10-N1-C2-C3 170°; N1-C2-C3-C4 66°; C2-C3-C4-O5 3°; C3-C4-O6-N7 -180°; C4-O6-N7-C8 180° | 0.002
3: H10-N1-C2-C3 61°; N1-C2-C3-C4 -65°; C2-C3-C4-O5 -3°; C3-C4-O6-N7 2°; C4-O6-N7-C8 179° | 0.030
4: H10-N1-C2-C3 61°; N1-C2-C3-C4 -64°; C2-C3-C4-O5 -9°; C3-C4-O6-N7 179°; C4-O6-N7-C8 179° | 0.031